**Computed binding of pairs of molecules (isolated molecules, best geometry found, against the relaxed molecules far apart, from a machine-learned potential, ±0.4 kJ/mol)**

{"pair": "COC(=O)CCl with hydrogen bromide (Br)", "interaction_energy_kj_per_mol": -20, "closest_contact": "O···H 2.01 Å"}